## Electron affinities of radicals, calculated (gas phase, 298.15 K, machine-learned potential, ±0.6 kcal/mol)

radical: anion; electron affinity (kcal/mol)
C=CC[N]C(=O)c1cccc(-c2ccccc2)c1: C=CC[N-]C(=O)c1cccc(-c2ccccc2)c1; 71.5
C#Cc1cccc(C(=O)[N]CSC)c1: C#Cc1cccc(C(=O)[N-]CSC)c1; 74.2
[C]#Cc1cccc(C(=O)NCSC)c1: [C-]#Cc1cccc(C(=O)NCSC)c1; 80.6